Bonds broken and formed, computed (isolated molecules, 298.15 K, bond dissociation enthalpies in kcal/mol, from a machine-learned potential, ±0.6 kcal/mol)

CC(C)c1ccc(C(F)(F)F)cc1 + N → CC(C)c1ccc(C(F)(F)F)c(N)c1 + [H][H]
Broken: C-H in CC(C)c1ccc(C(F)(F)F)cc1 113.8, N-H in N 107.2
Formed: C-N in CC(C)c1ccc(C(F)(F)F)c(N)c1 105.6, H-H in [H][H] 104.1
ΔH = 221.0 - 209.7 = 11.3 kcal/mol